Conformers, computed (isolated molecules, atoms numbered as in the SMILES, hydrogens last, ±0.4 kJ/mol)

CO/C=C\C=C\CO:

conformer: shape | ΔE (kJ/mol)
1: C1-O2-C3-C4 -171°; C3-C4-C5-C6 -179°; C5-C6-C7-O8 -119°; C6-C7-O8-H18 53° | 0.00
2: C1-O2-C3-C4 -168°; C3-C4-C5-C6 -179°; C5-C6-C7-O8 -7°; C6-C7-O8-H18 -58° | 3.30
3: C1-O2-C3-C4 -175°; C3-C4-C5-C6 180°; C5-C6-C7-O8 -125°; C6-C7-O8-H18 -169° | 6.04
4: C1-O2-C3-C4 171°; C3-C4-C5-C6 180°; C5-C6-C7-O8 -116°; C6-C7-O8-H18 -61° | 6.66
5: C1-O2-C3-C4 164°; C3-C4-C5-C6 -178°; C5-C6-C7-O8 1°; C6-C7-O8-H18 180° | 7.13

CO/C=C/C=C/COC:

1: C1-O2-C3-C4 0°; C3-C4-C5-C6 180°; C5-C6-C7-O8 -120°; C6-C7-O8-C9 69° | 0.00
2: C1-O2-C3-C4 0°; C3-C4-C5-C6 -179°; C5-C6-C7-O8 124°; C6-C7-O8-C9 177° | 1.74
3: C1-O2-C3-C4 -1°; C3-C4-C5-C6 179°; C5-C6-C7-O8 11°; C6-C7-O8-C9 81° | 4.23
4: C1-O2-C3-C4 -171°; C3-C4-C5-C6 -180°; C5-C6-C7-O8 122°; C6-C7-O8-C9 -69° | 8.51
5: C1-O2-C3-C4 -171°; C3-C4-C5-C6 -180°; C5-C6-C7-O8 1°; C6-C7-O8-C9 -179° | 10.10

CO/C=C\C=C\COC:

1: C1-O2-C3-C4 -172°; C3-C4-C5-C6 -179°; C5-C6-C7-O8 -121°; C6-C7-O8-C9 69° | 0.00
2: C1-O2-C3-C4 173°; C3-C4-C5-C6 180°; C5-C6-C7-O8 -119°; C6-C7-O8-C9 69° | 0.01
3: C1-O2-C3-C4 -174°; C3-C4-C5-C6 179°; C5-C6-C7-O8 -128°; C6-C7-O8-C9 -178° | 2.03
4: C1-O2-C3-C4 166°; C3-C4-C5-C6 179°; C5-C6-C7-O8 -123°; C6-C7-O8-C9 -178° | 2.06

CO/C=C/C=C\Cc1ccccc1:

1: C1-O2-C3-C4 0°; C3-C4-C5-C6 -180°; C5-C6-C7-C8 -106°; C6-C7-C8-C9 -130° | 0.00
2: C1-O2-C3-C4 2°; C3-C4-C5-C6 -178°; C5-C6-C7-C8 -64°; C6-C7-C8-C9 138° | 2.57
3: C1-O2-C3-C4 -179°; C3-C4-C5-C6 180°; C5-C6-C7-C8 -110°; C6-C7-C8-C9 55° | 8.59
4: C1-O2-C3-C4 -178°; C3-C4-C5-C6 180°; C5-C6-C7-C8 -108°; C6-C7-C8-C9 -122° | 8.64
5: C1-O2-C3-C4 -177°; C3-C4-C5-C6 -179°; C5-C6-C7-C8 -118°; C6-C7-C8-C9 62° | 8.86